# Conformers (calculated, gas phase, atoms numbered as in the SMILES, hydrogens last, ±0.4 kJ/mol)

## COC(=O)CC([SiH3])=S

| conformer | shape | energy above the lowest (kJ/mol) |
| --- | --- | --- |
| 1 | C1-O2-C3-O4 0°; O2-C3-C5-C6 -166°; C3-C5-C6-Si7 -48° | 0.00 |
| 2 | C1-O2-C3-O4 1°; O2-C3-C5-C6 -28°; C3-C5-C6-Si7 64° | 4.74 |
| 3 | C1-O2-C3-O4 -179°; O2-C3-C5-C6 173°; C3-C5-C6-Si7 50° | 30.05 |

## COC(=S)CBr

| conformer | shape | energy above the lowest (kJ/mol) |
| --- | --- | --- |
| 1 | C1-O2-C3-S4 3°; O2-C3-C5-Br6 73° | 0.00 |
| 2 | C1-O2-C3-S4 -171°; O2-C3-C5-Br6 76° | 32.21 |

## COC(=S)CC(N)=O

| conformer | shape | energy above the lowest (kJ/mol) |
| --- | --- | --- |
| 1 | C1-O2-C3-S4 1°; O2-C3-C5-C6 102°; C3-C5-C6-N7 64°; C5-C6-N7-H14 -173° | 0.00 |
| 2 | C1-O2-C3-S4 1°; O2-C3-C5-C6 75°; C3-C5-C6-N7 -42°; C5-C6-N7-H14 -175° | 4.43 |
| 3 | C1-O2-C3-S4 4°; O2-C3-C5-C6 91°; C3-C5-C6-N7 151°; C5-C6-N7-H14 -16° | 8.08 |
| 4 | C1-O2-C3-S4 5°; O2-C3-C5-C6 83°; C3-C5-C6-N7 169°; C5-C6-N7-H14 -176° | 8.31 |
| 5 | C1-O2-C3-S4 -4°; O2-C3-C5-C6 -77°; C3-C5-C6-N7 176°; C5-C6-N7-H14 172° | 8.58 |

## COC(=S)CCCO

| conformer | shape | energy above the lowest (kJ/mol) |
| --- | --- | --- |
| 1 | C1-O2-C3-S4 1°; O2-C3-C5-C6 90°; C3-C5-C6-C7 -54°; C5-C6-C7-O8 -55°; C6-C7-O8-H18 75° | 0.00 |
| 2 | C1-O2-C3-S4 -3°; O2-C3-C5-C6 -67°; C3-C5-C6-C7 -68°; C5-C6-C7-O8 71°; C6-C7-O8-H18 -79° | 1.60 |
| 3 | C1-O2-C3-S4 -2°; O2-C3-C5-C6 -139°; C3-C5-C6-C7 74°; C5-C6-C7-O8 -53°; C6-C7-O8-H18 -52° | 2.33 |
| 4 | C1-O2-C3-S4 0°; O2-C3-C5-C6 79°; C3-C5-C6-C7 -179°; C5-C6-C7-O8 60°; C6-C7-O8-H18 65° | 5.15 |
| 5 | C1-O2-C3-S4 1°; O2-C3-C5-C6 84°; C3-C5-C6-C7 180°; C5-C6-C7-O8 -59°; C6-C7-O8-H18 -65° | 5.18 |

## COC(=S)COC(C)=O

| conformer | shape | energy above the lowest (kJ/mol) |
| --- | --- | --- |
| 1 | C1-O2-C3-S4 0°; O2-C3-C5-O6 180°; C3-C5-O6-C7 -80°; C5-O6-C7-C8 174° | 0.00 |
| 2 | C1-O2-C3-S4 3°; O2-C3-C5-O6 11°; C3-C5-O6-C7 72°; C5-O6-C7-C8 -179° | 2.30 |
| 3 | C1-O2-C3-S4 -2°; O2-C3-C5-O6 -48°; C3-C5-O6-C7 168°; C5-O6-C7-C8 180° | 8.98 |
| 4 | C1-O2-C3-S4 0°; O2-C3-C5-O6 116°; C3-C5-O6-C7 172°; C5-O6-C7-C8 -179° | 12.56 |
| 5 | C1-O2-C3-S4 0°; O2-C3-C5-O6 7°; C3-C5-O6-C7 74°; C5-O6-C7-C8 9° | 32.92 |

## COC(=S)CS

| conformer | shape | energy above the lowest (kJ/mol) |
| --- | --- | --- |
| 1 | C1-O2-C3-S4 3°; O2-C3-C5-S6 87°; C3-C5-S6-H12 65° | 0.00 |
| 2 | C1-O2-C3-S4 1°; O2-C3-C5-S6 72°; C3-C5-S6-H12 -66° | 1.67 |
| 3 | C1-O2-C3-S4 -1°; O2-C3-C5-S6 -78°; C3-C5-S6-H12 178° | 11.24 |
| 4 | C1-O2-C3-S4 179°; O2-C3-C5-S6 -81°; C3-C5-S6-H12 -57° | 31.40 |